**Bond strengths, computed (gas phase, 298.15 K, ±0.6 kcal/mol)**

O=Cc1cccc(NCC(F)(F)F)c1

bond: radicals formed | bond dissociation enthalpy (kcal/mol)
C-F: O=Cc1cccc(NC[C](F)F)c1 + [F] | 126.8
C-H: O=Cc1[c]ccc(NCC(F)(F)F)c1 + [H] | 114.6
C-H: O=Cc1[c]c(NCC(F)(F)F)ccc1 + [H] | 114.1
C-H: O=Cc1c[c]cc(NCC(F)(F)F)c1 + [H] | 113.0
C-H: O=Cc1cc[c]c(NCC(F)(F)F)c1 + [H] | 112.4
C-N: O=Cc1c[c]ccc1 + [NH]CC(F)(F)F | 101.4
C-C: [CH]=O + FC(F)(F)CNc1c[c]ccc1 | 99.5
C-H: O=[C]c1cccc(NCC(F)(F)F)c1 + [H] | 91.3
C-H: O=Cc1cccc(N[CH]C(F)(F)F)c1 + [H] | 90.7
C-C: [CH2]Nc1cccc(C=O)c1 + F[C](F)F | 89.8
N-H: O=Cc1cccc([N]CC(F)(F)F)c1 + [H] | 89.1
C-N: [NH]c1cccc(C=O)c1 + [CH2]C(F)(F)F | 74.9

O=Cc1cccc(NCCO)c1

C-H: O=Cc1[c]ccc(NCCO)c1 + [H] | 114.4
C-H: O=Cc1[c]c(NCCO)ccc1 + [H] | 114.0
C-H: O=Cc1cc[c]c(NCCO)c1 + [H] | 113.2
C-H: O=Cc1c[c]cc(NCCO)c1 + [H] | 112.7
O-H: [O]CCNc1cccc(C=O)c1 + [H] | 105.7
C-N: O=Cc1c[c]ccc1 + [NH]CCO | 101.0
C-C: [CH]=O + OCCNc1c[c]ccc1 | 99.8
C-O: [CH2]CNc1cccc(C=O)c1 + [OH] | 95.6
C-H: O=Cc1cccc(NC[CH]O)c1 + [H] | 94.4
C-H: O=[C]c1cccc(NCCO)c1 + [H] | 91.1
C-H: O=Cc1cccc(N[CH]CO)c1 + [H] | 90.9
N-H: O=Cc1cccc([N]CCO)c1 + [H] | 88.7
C-C: [CH2]Nc1cccc(C=O)c1 + [CH2]O | 79.4
C-N: [NH]c1cccc(C=O)c1 + [CH2]CO | 76.1

O=Cc1cccc(NCCc2ccccc2)c1

C-H: O=Cc1[c]ccc(NCCc2ccccc2)c1 + [H] | 114.5
C-H: O=Cc1[c]c(NCCc2ccccc2)ccc1 + [H] | 114.4
C-H: O=Cc1cccc(NCCc2cc[c]cc2)c1 + [H] | 112.9
C-H: O=Cc1c[c]cc(NCCc2ccccc2)c1 + [H] | 112.7
C-H: O=Cc1cc[c]c(NCCc2ccccc2)c1 + [H] | 112.7
C-H: O=Cc1cccc(NCCc2c[c]ccc2)c1 + [H] | 112.5
C-H: O=Cc1cccc(NCCc2[c]cccc2)c1 + [H] | 112.4
C-C: [CH2]CNc1cccc(C=O)c1 + [c]1ccccc1 | 104.7
C-N: O=Cc1c[c]ccc1 + [NH]CCc1ccccc1 | 103.1
C-C: [CH]=O + [c]1cccc(NCCc2ccccc2)c1 | 99.7
C-H: O=Cc1cccc(N[CH]Cc2ccccc2)c1 + [H] | 91.7
C-H: O=[C]c1cccc(NCCc2ccccc2)c1 + [H] | 91.1
C-H: O=Cc1cccc(NC[CH]c2ccccc2)c1 + [H] | 90.5
N-H: O=Cc1cccc([N]CCc2ccccc2)c1 + [H] | 89.8
C-N: [NH]c1cccc(C=O)c1 + [CH2]Cc1ccccc1 | 76.9
C-C: [CH2]Nc1cccc(C=O)c1 + [CH2]c1ccccc1 | 70.8

O=Cc1cccc(NCCl)c1

C-H: O=Cc1[c]ccc(NCCl)c1 + [H] | 114.4
C-H: O=Cc1[c]c(NCCl)ccc1 + [H] | 114.0
C-H: O=Cc1c[c]cc(NCCl)c1 + [H] | 113.0
C-H: O=Cc1cc[c]c(NCCl)c1 + [H] | 112.9
C-N: O=Cc1c[c]ccc1 + [NH]CCl | 103.2
C-C: [CH]=O + ClCNc1c[c]ccc1 | 99.3
C-H: O=Cc1cccc(N[CH]Cl)c1 + [H] | 95.0
N-H: O=Cc1cccc([N]CCl)c1 + [H] | 93.1
C-H: O=[C]c1cccc(NCCl)c1 + [H] | 91.2
C-Cl: [CH2]Nc1cccc(C=O)c1 + [Cl] | 78.3
C-N: [NH]c1cccc(C=O)c1 + [CH2]Cl | 75.6

O=Cc1cccc(NCc2ccccc2)c1

C-H: O=Cc1[c]ccc(NCc2ccccc2)c1 + [H] | 114.4
C-H: O=Cc1[c]c(NCc2ccccc2)ccc1 + [H] | 113.6
C-H: O=Cc1cc[c]c(NCc2ccccc2)c1 + [H] | 112.9
C-H: O=Cc1cccc(NCc2cc[c]cc2)c1 + [H] | 112.9
C-H: O=Cc1c[c]cc(NCc2ccccc2)c1 + [H] | 112.7
C-H: O=Cc1cccc(NCc2c[c]ccc2)c1 + [H] | 112.5
C-H: O=Cc1cccc(NCc2[c]cccc2)c1 + [H] | 112.4
C-N: O=Cc1c[c]ccc1 + [NH]Cc1ccccc1 | 102.1
C-C: [CH]=O + [c]1cccc(NCc2ccccc2)c1 | 99.6
C-C: [CH2]Nc1cccc(C=O)c1 + [c]1ccccc1 | 94.1
C-H: O=[C]c1cccc(NCc2ccccc2)c1 + [H] | 91.1
N-H: O=Cc1cccc([N]Cc2ccccc2)c1 + [H] | 90.6
C-H: O=Cc1cccc(N[CH]c2ccccc2)c1 + [H] | 80.5
C-N: [NH]c1cccc(C=O)c1 + [CH2]c1ccccc1 | 62.4

O=[N+]([O-])CNc1cccc(Br)c1

C-H: O=[N+]([O-])CNc1cc[c]c(Br)c1 + [H] | 115.2
C-H: O=[N+]([O-])CNc1[c]c(Br)ccc1 + [H] | 113.8
C-H: O=[N+]([O-])CNc1[c]ccc(Br)c1 + [H] | 113.1
C-H: O=[N+]([O-])CNc1c[c]cc(Br)c1 + [H] | 113.0
C-N: [NH]C[N+](=O)[O-] + Brc1c[c]ccc1 | 101.5
N-H: O=[N+]([O-])C[N]c1cccc(Br)c1 + [H] | 93.6
C-H: O=[N+]([O-])[CH]Nc1cccc(Br)c1 + [H] | 83.5
C-Br: O=[N+]([O-])CNc1c[c]ccc1 + [Br] | 82.0
C-N: [CH2][N+](=O)[O-] + [NH]c1cccc(Br)c1 | 76.3
C-N: O=[N+][O-] + [CH2]Nc1cccc(Br)c1 | 54.3